## Bond dissociation enthalpy by substituent (calculated, isolated molecules, 298.15 K, machine-learned potential, ±2 kJ/mol)

substituent: molecule; product; bond dissociation enthalpy (kJ/mol)
carbamoyl: NC(=O)COC(=O)c1cccc([N+](=O)[O-])c1; NC(=O)CO[C]=O + O=[N+]([O-])c1c[c]ccc1; 450.2
hydroxy: O=C(OCO)c1cccc([N+](=O)[O-])c1; O=[C]OCO + O=[N+]([O-])c1c[c]ccc1; 452.6
isopropyl: CC(C)COC(=O)c1cccc([N+](=O)[O-])c1; CC(C)CO[C]=O + O=[N+]([O-])c1c[c]ccc1; 450.1
acetyl: CC(=O)COC(=O)c1cccc([N+](=O)[O-])c1; CC(=O)CO[C]=O + O=[N+]([O-])c1c[c]ccc1; 455.9
hydroxymethyl: O=C(OCCO)c1cccc([N+](=O)[O-])c1; O=[C]OCCO + O=[N+]([O-])c1c[c]ccc1; 449.5
methoxy: COCOC(=O)c1cccc([N+](=O)[O-])c1; COCO[C]=O + O=[N+]([O-])c1c[c]ccc1; 444.8
nitro: O=C(OC[N+](=O)[O-])c1cccc([N+](=O)[O-])c1; O=[C]OC[N+](=O)[O-] + O=[N+]([O-])c1c[c]ccc1; 461.0
dimethylamino: CN(C)COC(=O)c1cccc([N+](=O)[O-])c1; CN(C)CO[C]=O + O=[N+]([O-])c1c[c]ccc1; 443.6
methyl: CCOC(=O)c1cccc([N+](=O)[O-])c1; CCO[C]=O + O=[N+]([O-])c1c[c]ccc1; 449.7
methoxycarbonyl: COC(=O)COC(=O)c1cccc([N+](=O)[O-])c1; COC(=O)CO[C]=O + O=[N+]([O-])c1c[c]ccc1; 455.8
amino: NCOC(=O)c1cccc([N+](=O)[O-])c1; NCO[C]=O + O=[N+]([O-])c1c[c]ccc1; 450.7
chloro: O=C(OCCl)c1cccc([N+](=O)[O-])c1; O=[C]OCCl + O=[N+]([O-])c1c[c]ccc1; 451.3
carboxy: O=C(O)COC(=O)c1cccc([N+](=O)[O-])c1; O=[C]OCC(=O)O + O=[N+]([O-])c1c[c]ccc1; 456.1
trifluoromethyl: O=C(OCC(F)(F)F)c1cccc([N+](=O)[O-])c1; O=[C]OCC(F)(F)F + O=[N+]([O-])c1c[c]ccc1; 453.9
methylthio: CSCOC(=O)c1cccc([N+](=O)[O-])c1; CSCO[C]=O + O=[N+]([O-])c1c[c]ccc1; 448.5
tert-butyl: CC(C)(C)COC(=O)c1cccc([N+](=O)[O-])c1; CC(C)(C)CO[C]=O + O=[N+]([O-])c1c[c]ccc1; 450.6
ethynyl: C#CCOC(=O)c1cccc([N+](=O)[O-])c1; C#CCO[C]=O + O=[N+]([O-])c1c[c]ccc1; 451.4
fluoro: O=C(OCF)c1cccc([N+](=O)[O-])c1; O=[C]OCF + O=[N+]([O-])c1c[c]ccc1; 448.1
acetoxy: CC(=O)OCOC(=O)c1cccc([N+](=O)[O-])c1; CC(=O)OCO[C]=O + O=[N+]([O-])c1c[c]ccc1; 449.7
mercapto: O=C(OCS)c1cccc([N+](=O)[O-])c1; O=[C]OCS + O=[N+]([O-])c1c[c]ccc1; 452.1
acetamido: CC(=O)NCOC(=O)c1cccc([N+](=O)[O-])c1; CC(=O)NCO[C]=O + O=[N+]([O-])c1c[c]ccc1; 452.1
ethyl: CCCOC(=O)c1cccc([N+](=O)[O-])c1; CCCO[C]=O + O=[N+]([O-])c1c[c]ccc1; 449.9
vinyl: C=CCOC(=O)c1cccc([N+](=O)[O-])c1; C=CCO[C]=O + O=[N+]([O-])c1c[c]ccc1; 449.8
cyano: N#CCOC(=O)c1cccc([N+](=O)[O-])c1; N#CCO[C]=O + O=[N+]([O-])c1c[c]ccc1; 455.0
aminomethyl: NCCOC(=O)c1cccc([N+](=O)[O-])c1; NCCO[C]=O + O=[N+]([O-])c1c[c]ccc1; 449.6
formyl: O=CCOC(=O)c1cccc([N+](=O)[O-])c1; O=[C]OCC=O + O=[N+]([O-])c1c[c]ccc1; 456.1
bromo: O=C(OCBr)c1cccc([N+](=O)[O-])c1; O=[C]OCBr + O=[N+]([O-])c1c[c]ccc1; 451.1
methylsulfonyl: CS(=O)(=O)COC(=O)c1cccc([N+](=O)[O-])c1; CS(=O)(=O)CO[C]=O + O=[N+]([O-])c1c[c]ccc1; 452.8
H: COC(=O)c1cccc([N+](=O)[O-])c1; CO[C]=O + O=[N+]([O-])c1c[c]ccc1; 450.5
cyclopropyl: O=C(OCC1CC1)c1cccc([N+](=O)[O-])c1; O=[C]OCC1CC1 + O=[N+]([O-])c1c[c]ccc1; 449.2

amino: NCCCCC[N+](=O)[O-]; NCCC[CH]C[N+](=O)[O-] + [H]; 416.4
ethyl: CCCCCCC[N+](=O)[O-]; CCCCC[CH]C[N+](=O)[O-] + [H]; 416.3
isopropyl: CC(C)CCCCC[N+](=O)[O-]; CC(C)CCC[CH]C[N+](=O)[O-] + [H]; 414.8
methylsulfonyl: CS(=O)(=O)CCCCC[N+](=O)[O-]; CS(=O)(=O)CCC[CH]C[N+](=O)[O-] + [H]; 412.2
methyl: CCCCCC[N+](=O)[O-]; CCCC[CH]C[N+](=O)[O-] + [H]; 416.2
acetoxy: CC(=O)OCCCCC[N+](=O)[O-]; CC(=O)OCCC[CH]C[N+](=O)[O-] + [H]; 411.4
tert-butyl: CC(C)(C)CCCCC[N+](=O)[O-]; CC(C)(C)CCC[CH]C[N+](=O)[O-] + [H]; 414.1
methoxycarbonyl: COC(=O)CCCCC[N+](=O)[O-]; COC(=O)CCC[CH]C[N+](=O)[O-] + [H]; 416.9
carboxy: O=C(O)CCCCC[N+](=O)[O-]; O=C(O)CCC[CH]C[N+](=O)[O-] + [H]; 419.4
carbamoyl: NC(=O)CCCCC[N+](=O)[O-]; NC(=O)CCC[CH]C[N+](=O)[O-] + [H]; 417.1
mercapto: O=[N+]([O-])CCCCCS; O=[N+]([O-])C[CH]CCCS + [H]; 416.6
acetyl: CC(=O)CCCCC[N+](=O)[O-]; CC(=O)CCC[CH]C[N+](=O)[O-] + [H]; 418.2
formyl: O=CCCCCC[N+](=O)[O-]; O=CCCC[CH]C[N+](=O)[O-] + [H]; 418.0
nitro: O=[N+]([O-])CCCCC[N+](=O)[O-]; O=[N+]([O-])C[CH]CCC[N+](=O)[O-] + [H]; 414.7
chloro: O=[N+]([O-])CCCCCCl; O=[N+]([O-])C[CH]CCCCl + [H]; 416.8
cyclopropyl: O=[N+]([O-])CCCCCC1CC1; O=[N+]([O-])C[CH]CCCC1CC1 + [H]; 416.4
hydroxy: O=[N+]([O-])CCCCCO; O=[N+]([O-])C[CH]CCCO + [H]; 416.7
fluoro: O=[N+]([O-])CCCCCF; O=[N+]([O-])C[CH]CCCF + [H]; 415.8
phenyl: O=[N+]([O-])CCCCCc1ccccc1; O=[N+]([O-])C[CH]CCCc1ccccc1 + [H]; 412.6
ethynyl: C#CCCCCC[N+](=O)[O-]; C#CCCC[CH]C[N+](=O)[O-] + [H]; 415.2
trifluoromethyl: O=[N+]([O-])CCCCCC(F)(F)F; O=[N+]([O-])C[CH]CCCC(F)(F)F + [H]; 416.9
hydroxymethyl: O=[N+]([O-])CCCCCCO; O=[N+]([O-])C[CH]CCCCO + [H]; 415.7
H: CCCCC[N+](=O)[O-]; CCC[CH]C[N+](=O)[O-] + [H]; 416.8
bromo: O=[N+]([O-])CCCCCBr; O=[N+]([O-])C[CH]CCCBr + [H]; 418.6
vinyl: C=CCCCCC[N+](=O)[O-]; C=CCCC[CH]C[N+](=O)[O-] + [H]; 416.0
aminomethyl: NCCCCCC[N+](=O)[O-]; NCCCC[CH]C[N+](=O)[O-] + [H]; 414.0
dimethylamino: CN(C)CCCCC[N+](=O)[O-]; CN(C)CCC[CH]C[N+](=O)[O-] + [H]; 416.0
methylthio: CSCCCCC[N+](=O)[O-]; CSCCC[CH]C[N+](=O)[O-] + [H]; 416.5
cyano: N#CCCCCC[N+](=O)[O-]; N#CCCC[CH]C[N+](=O)[O-] + [H]; 413.7
methoxy: COCCCCC[N+](=O)[O-]; COCCC[CH]C[N+](=O)[O-] + [H]; 415.8
benzyl: O=[N+]([O-])CCCCCCc1ccccc1; O=[N+]([O-])C[CH]CCCCc1ccccc1 + [H]; 412.2

acetyl: CC(=O)C(C)CCC=O; [CH2]C(C)C(C)=O + [CH2]C=O; 352.9
methoxy: COC(C)CCC=O; [CH2]C(C)OC + [CH2]C=O; 355.3
vinyl: C=CC(C)CCC=O; [CH2]C(C)C=C + [CH2]C=O; 350.5
nitro: CC(CCC=O)[N+](=O)[O-]; [CH2]C(C)[N+](=O)[O-] + [CH2]C=O; 356.6
H: CCCCC=O; [CH2]CC + [CH2]C=O; 345.6
isopropyl: CC(C)C(C)CCC=O; [CH2]C(C)C(C)C + [CH2]C=O; 342.4
ethynyl: C#CC(C)CCC=O; C#CC([CH2])C + [CH2]C=O; 355.3
carboxy: CC(CCC=O)C(=O)O; [CH2]C(C)C(=O)O + [CH2]C=O; 349.4
dimethylamino: CC(CCC=O)N(C)C; [CH2]C(C)N(C)C + [CH2]C=O; 349.9
cyclopropyl: CC(CCC=O)C1CC1; [CH2]C(C)C1CC1 + [CH2]C=O; 347.3
fluoro: CC(F)CCC=O; [CH2]C(C)F + [CH2]C=O; 355.2
phenyl: CC(CCC=O)c1ccccc1; [CH2]C(C)c1ccccc1 + [CH2]C=O; 351.1
acetamido: CC(=O)NC(C)CCC=O; [CH2]C(C)NC(C)=O + [CH2]C=O; 356.5
methylsulfonyl: CC(CCC=O)S(C)(=O)=O; [CH2]C(C)S(C)(=O)=O + [CH2]C=O; 346.0
methoxycarbonyl: COC(=O)C(C)CCC=O; [CH2]C(C)C(=O)OC + [CH2]C=O; 349.5
dimethylphosphoryl: CC(CCC=O)P(C)(C)=O; [CH2]C(C)P(C)(C)=O + [CH2]C=O; 346.3
hydroxy: CC(O)CCC=O; [CH2]C(C)O + [CH2]C=O; 352.5
carbamoyl: CC(CCC=O)C(N)=O; [CH2]C(C)C(N)=O + [CH2]C=O; 355.9
amino: CC(N)CCC=O; [CH2]C(C)N + [CH2]C=O; 349.4
methyl: CC(C)CCC=O; [CH2]C(C)C + [CH2]C=O; 345.1
benzyl: CC(CCC=O)Cc1ccccc1; [CH2]C(C)Cc1ccccc1 + [CH2]C=O; 345.6
trifluoromethyl: CC(CCC=O)C(F)(F)F; [CH2]C(C)C(F)(F)F + [CH2]C=O; 347.6
bromo: CC(Br)CCC=O; [CH2]C(C)Br + [CH2]C=O; 342.4
mercapto: CC(S)CCC=O; [CH2]C(C)S + [CH2]C=O; 346.1
cyano: CC(C#N)CCC=O; [CH2]C(C)C#N + [CH2]C=O; 357.3
methylthio: CSC(C)CCC=O; [CH2]C(C)SC + [CH2]C=O; 345.1
aminomethyl: CC(CN)CCC=O; [CH2]C(C)CN + [CH2]C=O; 347.1
ethyl: CCC(C)CCC=O; [CH2]C(C)CC + [CH2]C=O; 344.2
chloro: CC(Cl)CCC=O; [CH2]C(C)Cl + [CH2]C=O; 350.1
tert-butyl: CC(CCC=O)C(C)(C)C; [CH2]C(C)C(C)(C)C + [CH2]C=O; 341.5
formyl: CC(C=O)CCC=O; [CH2]C(C)C=O + [CH2]C=O; 350.4
acetoxy: CC(=O)OC(C)CCC=O; [CH2]C(C)OC(C)=O + [CH2]C=O; 353.7
hydroxymethyl: CC(CO)CCC=O; [CH2]C(C)CO + [CH2]C=O; 345.3